Proton affinities of [N-]=[N+]=NCN, calculated (isolated molecules, 298.15 K, ±0.017 eV)

ion formed: atom, proton affinity (eV)
[N-]=[N+]=NC[NH3+]: N, 8.920